## Geometry and vibrations of CC(=O)NCC(=N)OCCCO, C7H14N2O3 (computed, isolated molecules, Å, at the energy minimum)

26
C7H14N2O3
H 0.34 -1.24 -3.31
H -1.66 -1.30 -0.23
C 1.46 1.84 0.98
H -2.83 -0.82 -1.45
C 0.65 1.77 2.26
O 0.64 1.57 -0.18
H 2.29 1.14 1.00
O -1.19 -3.03 -2.81
C -1.19 -1.96 -2.23
H -2.76 -2.51 -0.93
H 1.42 -0.79 1.79
C -0.17 0.31 -1.96
H -0.62 0.08 1.82
H -1.15 0.72 -1.72
N -0.28 -0.99 -2.56
C 0.11 0.38 2.58
H 1.30 2.09 3.07
H -0.41 0.41 3.54
C 0.66 0.33 -0.69
H 1.83 2.85 0.82
C -2.17 -1.62 -1.14
H 0.29 1.00 -2.67
H 1.16 -1.47 -0.74
N 1.29 -0.64 -0.17
H -0.18 2.48 2.20
O 1.14 -0.58 2.70

Vibrational wavenumbers, cm⁻¹: 36, 44, 48, 90, 122, 154, 158, 192, 230, 282, 295, 347, 381, 431, 480, 508, 535, 574, 604, 609, 666, 703, 789, 821, 858, 883, 903, 958, 975, 1012, 1049, 1061, 1066, 1116, 1121, 1151, 1168, 1225, 1275, 1287, 1318, 1331, 1362, 1390, 1403, 1415, 1418, 1449, 1462, 1469, 1478, 1487, 1494, 1497, 1512, 1512, 1713, 1768, 2998, 3038, 3049, 3073, 3084, 3090, 3096, 3119, 3120, 3146, 3177, 3507, 3628, 3650
Zero-point energy: 583.0 kJ/mol
Entropy at 298.15 K (vibrations below 60 cm^-1 counted as 60): 476.8 J/(mol K)
Rotational constants (GHz): 1.661, 0.475, 0.425